Computed geometry and vibrations of CN(C)[C@@H]1NC(=O)[C@H]1CF, C6H11FN2O (isolated molecules, Å, at the energy minimum)

21
C6H11FN2O
C -0.392 2.003 0.547
N -0.961 0.691 0.805
C -2.176 0.489 0.031
C -0.052 -0.403 0.622
N 1.148 -0.340 1.449
C 2.038 -0.490 0.422
O 3.232 -0.623 0.383
C 0.904 -0.486 -0.617
C 0.830 -1.737 -1.444
F -0.347 -1.730 -2.184
H 0.547 2.112 1.083
H -1.085 2.760 0.909
H -0.215 2.190 -0.521
H -1.993 0.508 -1.052
H -2.620 -0.471 0.287
H -2.887 1.275 0.275
H -0.618 -1.327 0.757
H 1.272 -0.396 2.447
H 0.894 0.401 -1.246
H 0.818 -2.628 -0.815
H 1.665 -1.800 -2.139

Vibrational wavenumbers, cm⁻¹: 50, 73, 96, 121, 199, 249, 258, 261, 310, 347, 393, 454, 476, 543, 564, 688, 753, 855, 908, 960, 1006, 1049, 1072, 1082, 1100, 1126, 1148, 1174, 1187, 1200, 1240, 1263, 1301, 1331, 1344, 1397, 1424, 1432, 1445, 1478, 1493, 1508, 1511, 1522, 1528, 1852, 2969, 2971, 3054, 3057, 3083, 3090, 3111, 3125, 3129, 3140, 3616
Zero-point energy: 110.2 kcal/mol
Entropy at 298.15 K (vibrations below 60 cm^-1 counted as 60): 422.8 J/(mol K)
Rotational constants (GHz): 1.526, 1.202, 0.767